A relaxed molecule, calculated positions (Å). Atoms in the order of the SMILES, hydrogens last

atom x y z
C1 -1.568 -2.440 -1.071
C2 -0.507 -1.806 -1.564
C3 0.391 -0.869 -0.802
N4 -0.132 -0.596 0.519
C5 0.693 -0.428 1.593
C6 0.433 0.133 2.788
C7 -0.840 0.753 3.223
F8 -1.665 1.020 2.158
F9 -0.602 1.948 3.835
C10 0.668 0.407 -1.625
C11 1.767 1.247 -0.987
C12 -0.594 1.236 -1.827
H13 -2.160 -3.094 -1.694
H14 -1.861 -2.328 -0.036
H15 -0.240 -1.948 -2.605
H16 1.352 -1.373 -0.657
H17 -1.015 -0.115 0.554
H18 1.681 -0.849 1.446
H19 1.206 0.108 3.540
H20 -1.425 0.156 3.924
H21 1.018 0.066 -2.605
H22 2.684 0.671 -0.851
H23 1.454 1.621 -0.012
H24 2.001 2.108 -1.613
H25 -1.400 0.647 -2.263
H26 -0.392 2.078 -2.488
H27 -0.945 1.647 -0.878

Bonds of each atom but hydrogen, with their lengths:
C1: C2 1.331, H13 1.080, H14 1.081
C2: C1 1.331, C3 1.505, H15 1.084
C3: C2 1.505, N4 1.447, C10 1.543, H16 1.095
N4: C3 1.447, C5 1.365, H17 1.006
C5: N4 1.365, C6 1.345, H18 1.084
C6: C5 1.345, C7 1.481, H19 1.079
C7: C6 1.481, F8 1.373, F9 1.364, H20 1.091
F8: C7 1.373
F9: C7 1.364
C10: C3 1.543, C11 1.523, C12 1.523, H21 1.095
C11: C10 1.523, H22 1.091, H23 1.090, H24 1.090
C12: C10 1.523, H25 1.089, H26 1.089, H27 1.092

Double bonds: C1=C2, C5=C6

SMILES: C=C[C@H](N/C=C\C(F)F)C(C)C